Conformers, calculated (gas phase, atoms numbered as in the SMILES, hydrogens last, from a machine-learned potential, ±0.1 kcal/mol)

**CC(=O)O[C@H]1CCC[C@@H]1S**

| conformer | shape | relative energy (kcal/mol) |
| --- | --- | --- |
| 1 | C1-C2-O4-C5 -179°; C2-O4-C5-C6 166°; C8-C9-S10-H22 -177° | 0.00 |
| 2 | C1-C2-O4-C5 -179°; C2-O4-C5-C6 169°; C8-C9-S10-H22 -174° | 0.04 |
| 3 | C1-C2-O4-C5 -179°; C2-O4-C5-C6 165°; C8-C9-S10-H22 -177° | 0.26 |
| 4 | C1-C2-O4-C5 -179°; C2-O4-C5-C6 167°; C8-C9-S10-H22 -45° | 0.85 |
| 5 | C1-C2-O4-C5 178°; C2-O4-C5-C6 78°; C8-C9-S10-H22 -55° | 1.23 |

**C#C/C(=N\O)[C@H](C)Oc1nnc(CSc2ccccc2C(=O)O)o1**

| conformer | shape | relative energy (kcal/mol) |
| --- | --- | --- |
| 1 | C3-N4-O5-H26 164°; C2-C3-C6-C7 -20°; C3-C6-O8-C9 55°; C6-O8-C9-N10 27°; N11-C12-C13-S14 -100°; hydrogen bond O5-H···O22 1.85 Å; hydrogen bond O23-H···N4 1.81 Å | 0.00 |
| 2 | C3-N4-O5-H26 -180°; C2-C3-C6-C7 61°; C3-C6-O8-C9 -81°; C6-O8-C9-N10 -13°; N11-C12-C13-S14 95°; hydrogen bond O23-H···N11 1.89 Å | 1.45 |
| 3 | C3-N4-O5-H26 -180°; C2-C3-C6-C7 58°; C3-C6-O8-C9 -159°; C6-O8-C9-N10 1°; N11-C12-C13-S14 110° | 2.70 |
| 4 | C3-N4-O5-H26 177°; C2-C3-C6-C7 71°; C3-C6-O8-C9 -72°; C6-O8-C9-N10 -4°; N11-C12-C13-S14 -98° | 4.84 |
| 5 | C3-N4-O5-H26 -179°; C2-C3-C6-C7 56°; C3-C6-O8-C9 -154°; C6-O8-C9-N10 -5°; N11-C12-C13-S14 108° | 5.00 |